Conformers of S/C=C\S, computed (gas phase, atoms numbered as in the SMILES, hydrogens last, ±0.1 kcal/mol):

conformer	shape	relative energy (kcal/mol)
1	H5-S1-C2-C3 10°; C2-C3-S4-H8 -155°	0.00
2	H5-S1-C2-C3 28°; C2-C3-S4-H8 29°	0.19
3	H5-S1-C2-C3 180°; C2-C3-S4-H8 -175°	0.89